## Calculated conformers (gas phase, atoms numbered as in the SMILES, hydrogens last, machine-learned potential, ±0.004 eV)

### CS[C@H](CCO)C(=O)NCC(F)(F)F

| conformer | shape | energy above the lowest (eV) |
| --- | --- | --- |
| 1 | C1-S2-C3-C4 -169°; S2-C3-C4-C5 -174°; C3-C4-C5-O6 -51°; C4-C5-O6-H23 79°; S2-C3-C7-O8 -153°; hydrogen bond O6-H···O8 2.06 Å | 0.000 |
| 2 | C1-S2-C3-C4 -170°; S2-C3-C4-C5 68°; C3-C4-C5-O6 -78°; C4-C5-O6-H23 65°; S2-C3-C7-O8 -150° | 0.122 |
| 3 | C1-S2-C3-C4 -174°; S2-C3-C4-C5 160°; C3-C4-C5-O6 -65°; C4-C5-O6-H23 -69°; S2-C3-C7-O8 -150° | 0.167 |
| 4 | C1-S2-C3-C4 63°; S2-C3-C4-C5 60°; C3-C4-C5-O6 179°; C4-C5-O6-H23 -59°; S2-C3-C7-O8 147° | 0.179 |
| 5 | C1-S2-C3-C4 65°; S2-C3-C4-C5 158°; C3-C4-C5-O6 -172°; C4-C5-O6-H23 -167°; S2-C3-C7-O8 139° | 0.196 |

### CS[C@H](CNC(C)=O)C(=O)NCS

| conformer | shape | energy above the lowest (eV) |
| --- | --- | --- |
| 1 | C1-S2-C3-C4 -63°; S2-C3-C4-N5 -61°; C3-C4-N5-C6 101°; C4-N5-C6-C7 -173°; S2-C3-C9-O10 136° | 0.000 |
| 2 | C1-S2-C3-C4 -165°; S2-C3-C4-N5 -174°; C3-C4-N5-C6 -74°; C4-N5-C6-C7 176°; S2-C3-C9-O10 85° | 0.038 |
| 3 | C1-S2-C3-C4 97°; S2-C3-C4-N5 -49°; C3-C4-N5-C6 -109°; C4-N5-C6-C7 -176°; S2-C3-C9-O10 -61°; hydrogen bond N11-H···O8 1.87 Å | 0.076 |
| 4 | C1-S2-C3-C4 63°; S2-C3-C4-N5 54°; C3-C4-N5-C6 145°; C4-N5-C6-C7 179°; S2-C3-C9-O10 151° | 0.088 |

### CS[C@H](CO)C(=O)NCC(C)C

| conformer | shape | energy above the lowest (eV) |
| --- | --- | --- |
| 1 | C1-S2-C3-C4 67°; S2-C3-C4-O5 -78°; C3-C4-O5-H19 -68°; S2-C3-C6-O7 148°; C3-C6-N8-C9 -177°; hydrogen bond O5-H···O7 2.10 Å | 0.000 |
| 2 | C1-S2-C3-C4 -82°; S2-C3-C4-O5 167°; C3-C4-O5-H19 60°; S2-C3-C6-O7 149°; C3-C6-N8-C9 -177°; hydrogen bond O5-H···O7 1.99 Å | 0.022 |
| 3 | C1-S2-C3-C4 -162°; S2-C3-C4-O5 169°; C3-C4-O5-H19 39°; S2-C3-C6-O7 -171°; C3-C6-N8-C9 173°; hydrogen bond O5-H···O7 1.96 Å | 0.029 |
| 4 | C1-S2-C3-C4 -55°; S2-C3-C4-O5 -58°; C3-C4-O5-H19 -63°; S2-C3-C6-O7 123°; C3-C6-N8-C9 176°; hydrogen bond O5-H···O7 2.10 Å | 0.118 |
| 5 | C1-S2-C3-C4 -174°; S2-C3-C4-O5 -60°; C3-C4-O5-H19 64°; S2-C3-C6-O7 -89°; C3-C6-N8-C9 -176°; hydrogen bond N8-H···O5 2.01 Å | 0.122 |

### CSC[C@H](CO)C(=O)NCN(C)C

| conformer | shape | energy above the lowest (eV) |
| --- | --- | --- |
| 1 | C1-S2-C3-C4 -165°; S2-C3-C4-C5 -151°; C3-C4-C5-O6 178°; C4-C5-O6-H22 64°; C3-C4-C7-O8 122°; hydrogen bond O6-H···O8 2.02 Å | 0.000 |
| 2 | C1-S2-C3-C4 98°; S2-C3-C4-C5 -62°; C3-C4-C5-O6 -55°; C4-C5-O6-H22 -53°; C3-C4-C7-O8 85°; hydrogen bond O6-H···O8 1.97 Å | 0.039 |
| 3 | C1-S2-C3-C4 -61°; S2-C3-C4-C5 -46°; C3-C4-C5-O6 -50°; C4-C5-O6-H22 80°; C3-C4-C7-O8 -89°; hydrogen bond N9-H···O6 2.05 Å | 0.073 |
| 4 | C1-S2-C3-C4 82°; S2-C3-C4-C5 60°; C3-C4-C5-O6 -76°; C4-C5-O6-H22 51°; C3-C4-C7-O8 -56°; hydrogen bond N9-H···O6 2.02 Å | 0.081 |
| 5 | C1-S2-C3-C4 -107°; S2-C3-C4-C5 -172°; C3-C4-C5-O6 170°; C4-C5-O6-H22 73°; C3-C4-C7-O8 33° | 0.147 |

### CSCNC(=O)[C@H](C)CO

| conformer | shape | energy above the lowest (eV) |
| --- | --- | --- |
| 1 | C1-S2-C3-N4 66°; S2-C3-N4-C5 -103°; C3-N4-C5-O6 -9°; N4-C5-C7-C8 -88°; C5-C7-C9-O10 65°; hydrogen bond O10-H···O6 1.99 Å | 0.000 |
| 2 | C1-S2-C3-N4 -64°; S2-C3-N4-C5 103°; C3-N4-C5-O6 8°; N4-C5-C7-C8 -78°; C5-C7-C9-O10 -54°; hydrogen bond O10-H···O6 2.19 Å | 0.011 |
| 3 | C1-S2-C3-N4 64°; S2-C3-N4-C5 -103°; C3-N4-C5-O6 -5°; N4-C5-C7-C8 162°; C5-C7-C9-O10 -72°; hydrogen bond N4-H···O10 1.99 Å | 0.076 |
| 4 | C1-S2-C3-N4 66°; S2-C3-N4-C5 -103°; C3-N4-C5-O6 -5°; N4-C5-C7-C8 89°; C5-C7-C9-O10 68°; hydrogen bond N4-H···O10 2.01 Å | 0.088 |
| 5 | C1-S2-C3-N4 -62°; S2-C3-N4-C5 -74°; C3-N4-C5-O6 169°; N4-C5-C7-C8 -80°; C5-C7-C9-O10 66°; hydrogen bond O10-H···O6 2.00 Å | 0.153 |

### CSCNC(=O)[C@H](CN(C)C)C(C)(C)C

| conformer | shape | energy above the lowest (eV) |
| --- | --- | --- |
| 1 | C1-S2-C3-N4 -74°; S2-C3-N4-C5 -89°; C3-N4-C5-O6 -15°; N4-C5-C7-C8 -71°; C5-C7-C8-N9 81°; hydrogen bond N4-H···N9 2.17 Å | 0.000 |
| 2 | C1-S2-C3-N4 -65°; S2-C3-N4-C5 108°; C3-N4-C5-O6 2°; N4-C5-C7-C8 -58°; C5-C7-C8-N9 82°; hydrogen bond N4-H···N9 2.09 Å | 0.013 |
| 3 | C1-S2-C3-N4 68°; S2-C3-N4-C5 -148°; C3-N4-C5-O6 6°; N4-C5-C7-C8 -134°; C5-C7-C8-N9 85° | 0.097 |
| 4 | C1-S2-C3-N4 -69°; S2-C3-N4-C5 138°; C3-N4-C5-O6 -4°; N4-C5-C7-C8 -127°; C5-C7-C8-N9 77° | 0.120 |
| 5 | C1-S2-C3-N4 177°; S2-C3-N4-C5 110°; C3-N4-C5-O6 1°; N4-C5-C7-C8 -59°; C5-C7-C8-N9 81°; hydrogen bond N4-H···N9 2.08 Å | 0.129 |